Enthalpies of homolysis, calculated (gas phase, 298.15 K, machine-learned potential, ±2 kJ/mol):

**CC(=O)c1ccc2cc(N(C)C)oc2c1**

bond: radicals formed, enthalpy of homolysis (kJ/mol)
C-N: C[N]c1cc2ccc(C(C)=O)cc2o1 + methyl radical ([CH3]), 265.6
C-C: methyl radical ([CH3]) + CN(C)c1cc2ccc([C]=O)cc2o1, 353.5
C-H: [CH2]N(C)c1cc2ccc(C(C)=O)cc2o1 + hydrogen atom ([H]), 384.9
C-H: [CH2]C(=O)c1ccc2cc(N(C)C)oc2c1 + hydrogen atom ([H]), 404.8
C-C: acetyl radical (C[C]=O) + CN(C)c1cc2cc[c]cc2o1, 417.7
C-N: CC(=O)c1ccc2c[c]oc2c1 + C[N]C, 449.2
C-H: CC(=O)c1[c]cc2cc(N(C)C)oc2c1 + hydrogen atom ([H]), 468.9
C-H: CC(=O)c1c[c]c2cc(N(C)C)oc2c1 + hydrogen atom ([H]), 475.1
C-H: CC(=O)c1[c]c2oc(N(C)C)cc2cc1 + hydrogen atom ([H]), 477.7
C-H: CC(=O)c1ccc2[c]c(N(C)C)oc2c1 + hydrogen atom ([H]), 504.9

**O=Cc1csc(C(F)(F)F)n1**

C-H: O=[C]c1csc(C(F)(F)F)n1 + hydrogen atom ([H]), 388.5
C-C: formyl radical ([CH]=O) + FC(F)(F)c1n[c]cs1, 417.2
C-C: O=Cc1cs[c]n1 + F[C](F)F, 437.0
C-F: O=Cc1csc([C](F)F)n1 + fluorine atom ([F]), 486.0
C-H: O=Cc1[c]sc(C(F)(F)F)n1 + hydrogen atom ([H]), 504.2

**C#Cc1ccc2c(C(N)=O)c[nH]c2c1**

N-H: C#Cc1ccc2c(c1)[N]C=C2C(N)=O + hydrogen atom ([H]), 387.8
C-N: C#Cc1ccc2c([C]=O)c[nH]c2c1 + amino radical ([NH2]), 404.0
N-H: C#Cc1ccc2c(C([NH])=O)c[nH]c2c1 + hydrogen atom ([H]), 454.9
C-C: C#Cc1ccc2[c]c[nH]c2c1 + N[C]=O, 457.6
C-H: C#Cc1c[c]c2c(C(N)=O)c[nH]c2c1 + hydrogen atom ([H]), 466.1
C-H: C#Cc1[c]cc2c(C(N)=O)c[nH]c2c1 + hydrogen atom ([H]), 478.4
C-H: C#Cc1[c]c2[nH]cc(C(N)=O)c2cc1 + hydrogen atom ([H]), 480.8
C-H: C#Cc1ccc2c(C(N)=O)[c][nH]c2c1 + hydrogen atom ([H]), 496.4
C-H: [C]#Cc1ccc2c(C(N)=O)c[nH]c2c1 + hydrogen atom ([H]), 539.4
C-C: [C]#C + NC(=O)c1c[nH]c2c[c]ccc12, 587.4

**CC(C)c1cccc(C(C)(C)C)c1**

C-C: C[C](C)c1cccc(C(C)C)c1 + methyl radical ([CH3]), 317.9
C-C: methyl radical ([CH3]) + C[CH]c1cccc(C(C)(C)C)c1, 320.1
C-H: C[C](C)c1cccc(C(C)(C)C)c1 + hydrogen atom ([H]), 364.2
C-C: CC(C)c1c[c]ccc1 + tert-butyl radical (C[C](C)C), 410.3
C-C: isopropyl radical (C[CH]C) + CC(C)(C)c1c[c]ccc1, 420.4
C-H: [CH2]C(C)c1cccc(C(C)(C)C)c1 + hydrogen atom ([H]), 424.7
C-H: [CH2]C(C)(C)c1cccc(C(C)C)c1 + hydrogen atom ([H]), 428.1
C-H: CC(C)c1[c]c(C(C)(C)C)ccc1 + hydrogen atom ([H]), 462.2
C-H: CC(C)c1cc[c]c(C(C)(C)C)c1 + hydrogen atom ([H]), 466.7
C-H: CC(C)c1c[c]cc(C(C)(C)C)c1 + hydrogen atom ([H]), 469.2
C-H: CC(C)c1[c]ccc(C(C)(C)C)c1 + hydrogen atom ([H]), 469.8